**Reaction enthalpies from bond strengths (computed, gas phase, 298.15 K, bond dissociation enthalpies in kJ/mol, ±1.9 kJ/mol)**

O=C1OCCC1F + hydrogen chloride, Cl → O=C1OCCC1Cl + hydrogen fluoride, F; broken C-F in O=C1OCCC1F 434, Cl-H in hydrogen chloride, Cl 431; formed C-Cl in O=C1OCCC1Cl 318, F-H in hydrogen fluoride, F 570; ΔH 865 - 888 = -23 kJ/mol